Reaction enthalpies from bond strengths, computed (gas phase, 298.15 K, bond dissociation enthalpies in kJ/mol, machine-learned potential, ±2 kJ/mol)

COOC(=O)CC(C)C + chlorine (ClCl) → CC(C)Cl + COOC(=O)CCl: ΔH -74.3 kJ/mol
  broken: C-C in COOC(=O)CC(C)C 357.4, Cl-Cl in chlorine (ClCl) 242.0
  formed: C-Cl in CC(C)Cl 356.8, C-Cl in COOC(=O)CCl 316.9

COOC(=O)CC(F)(F)F + methane (C) → CCC(=O)OOC + fluoroform (FC(F)F): ΔH 17.6 kJ/mol
  broken: C-C in COOC(=O)CC(F)(F)F 389.5, C-H in methane (C) 438.0
  formed: C-C in CCC(=O)OOC 363.8, C-H in fluoroform (FC(F)F) 446.1